Conformers (computed, gas phase, atoms numbered as in the SMILES, hydrogens last, ±0.004 eV)

O=C(CC(F)(F)F)SCc1ccc(Cl)cc1:

conformer,shape,relative energy (eV)
1,O1-C2-C3-C4 -67°; C2-C3-C4-F5 -57°; O1-C2-S8-C9 2°; C2-S8-C9-C10 90°; S8-C9-C10-C11 -91°,0.000
2,O1-C2-C3-C4 61°; C2-C3-C4-F5 55°; O1-C2-S8-C9 3°; C2-S8-C9-C10 85°; S8-C9-C10-C11 -97°,0.001
3,O1-C2-C3-C4 -78°; C2-C3-C4-F5 179°; O1-C2-S8-C9 1°; C2-S8-C9-C10 179°; S8-C9-C10-C11 86°,0.040
4,O1-C2-C3-C4 -70°; C2-C3-C4-F5 -177°; O1-C2-S8-C9 1°; C2-S8-C9-C10 -169°; S8-C9-C10-C11 89°,0.042
5,O1-C2-C3-C4 0°; C2-C3-C4-F5 180°; O1-C2-S8-C9 0°; C2-S8-C9-C10 180°; S8-C9-C10-C11 90°,0.057

O=C(CC(F)F)SCC1CCC1:

conformer,shape,relative energy (eV)
1,O1-C2-C3-C4 42°; C2-C3-C4-F5 -174°; O1-C2-S7-C8 -1°; C2-S7-C8-C9 -83°; S7-C8-C9-C10 -67°,0.000
2,O1-C2-C3-C4 -46°; C2-C3-C4-F5 174°; O1-C2-S7-C8 -3°; C2-S7-C8-C9 -80°; S7-C8-C9-C10 -169°,0.004
3,O1-C2-C3-C4 44°; C2-C3-C4-F5 70°; O1-C2-S7-C8 3°; C2-S7-C8-C9 97°; S7-C8-C9-C10 -172°,0.009
4,O1-C2-C3-C4 -56°; C2-C3-C4-F5 -67°; O1-C2-S7-C8 1°; C2-S7-C8-C9 93°; S7-C8-C9-C10 -53°,0.011
5,O1-C2-C3-C4 45°; C2-C3-C4-F5 69°; O1-C2-S7-C8 1°; C2-S7-C8-C9 93°; S7-C8-C9-C10 56°,0.023

O=C(CC1CCC1)SCB(O)O:

conformer,shape,relative energy (eV)
1,O1-C2-C3-C4 64°; C2-C3-C4-C5 174°; O1-C2-S8-C9 -4°; C2-S8-C9-B10 75°; S8-C9-B10-O11 109°; hydrogen bond O12-H···O1 1.88 Å,0.000
2,O1-C2-C3-C4 -83°; C2-C3-C4-C5 171°; O1-C2-S8-C9 3°; C2-S8-C9-B10 -46°; S8-C9-B10-O11 142°,0.175
3,O1-C2-C3-C4 -5°; C2-C3-C4-C5 -70°; O1-C2-S8-C9 177°; C2-S8-C9-B10 -71°; S8-C9-B10-O11 164°,0.397
4,O1-C2-C3-C4 11°; C2-C3-C4-C5 74°; O1-C2-S8-C9 -176°; C2-S8-C9-B10 88°; S8-C9-B10-O11 90°,0.523

O=C(CC1CCC1)SCC(F)F:

conformer,shape,relative energy (eV)
1,O1-C2-C3-C4 -44°; C2-C3-C4-C5 -67°; O1-C2-S8-C9 -2°; C2-S8-C9-C10 80°; S8-C9-C10-F11 66°,0.000
2,O1-C2-C3-C4 2°; C2-C3-C4-C5 -175°; O1-C2-S8-C9 2°; C2-S8-C9-C10 -80°; S8-C9-C10-F11 178°,0.016
3,O1-C2-C3-C4 -14°; C2-C3-C4-C5 175°; O1-C2-S8-C9 -1°; C2-S8-C9-C10 -81°; S8-C9-C10-F11 178°,0.020
4,O1-C2-C3-C4 -73°; C2-C3-C4-C5 -51°; O1-C2-S8-C9 0°; C2-S8-C9-C10 78°; S8-C9-C10-F11 65°,0.027
5,O1-C2-C3-C4 70°; C2-C3-C4-C5 -60°; O1-C2-S8-C9 -2°; C2-S8-C9-C10 80°; S8-C9-C10-F11 66°,0.030